Bonds broken and formed, computed (gas phase, 298.15 K, bond dissociation enthalpies in kJ/mol, ±2 kJ/mol)

O=C1CCCN1 + hydrogen peroxide (OO) → water (O) + O=C1CCC(O)N1: ΔH -290.0 kJ/mol
  broken: H-C in O=C1CCCN1 389.0, O-O in hydrogen peroxide (OO) 209.5
  formed: H-O in water (O) 496.4, C-O in O=C1CCC(O)N1 392.1

C#CC1CCN(Br)C(=O)C1 + chlorine (ClCl) → hydrogen chloride (Cl) + C#CC1CC(=O)N(Br)CC1Cl: ΔH -119.7 kJ/mol
  broken: H-C in C#CC1CCN(Br)C(=O)C1 423.7, Cl-Cl in chlorine (ClCl) 242.0
  formed: H-Cl in hydrogen chloride (Cl) 431.1, C-Cl in C#CC1CC(=O)N(Br)CC1Cl 354.3

C#CC1CCN(C#C)C(=O)C1 + ammonia (N) → aminoacetylene (C#CN) + C#CN1CCCCC1=O: ΔH 44.4 kJ/mol
  broken: C-C in C#CC1CCN(C#C)C(=O)C1 514.2, N-H in ammonia (N) 448.6
  formed: C-N in aminoacetylene (C#CN) 505.5, C-H in C#CN1CCCCC1=O 412.9

C#CC1CCN(C(C)C)C(=O)C1 + methane (C) → propyne (C#CC) + CC(C)N1CCCCC1=O: ΔH 13.6 kJ/mol
  broken: C-C in C#CC1CCN(C(C)C)C(=O)C1 513.2, C-H in methane (C) 438.0
  formed: C-C in propyne (C#CC) 528.0, C-H in CC(C)N1CCCCC1=O 409.6

C#CC1CCN(C)C(=O)C1 + water (O) → hydroxyacetylene (C#CO) + CN1CCCCC1=O: ΔH 87.1 kJ/mol
  broken: C-C in C#CC1CCN(C)C(=O)C1 517.2, O-H in water (O) 496.4
  formed: C-O in hydroxyacetylene (C#CO) 512.3, C-H in CN1CCCCC1=O 414.2